Isomers, calculated (isolated molecules, 298.15 K)

C4H4N6O3S (±0.6 kcal/mol)

isomer: ΔH relative to the lowest isomer listed (kcal/mol)
O=S(=O)(Nc1ncn[nH]1)c1nnco1: 0.0
O=S(=O)(Nc1ncn[nH]1)c1cnon1: 29.2
O=S(=O)(Nc1cnno1)c1cn[nH]n1: 30.7
O=S(=O)(Nc1c[nH]cn1)c1nnon1: 32.2

C14H20N7O2P (±0.3 kcal/mol)

CC(=O)NC[C@@H]1C[C@H](P(C)C)c2nc(CNc3nnon3)cnc21: 0.0
CC(=O)NC[C@@H]1C[C@@H](P(C)C)c2nc(CNc3nnon3)cnc21: 0.1

C14H20N2O3 (±0.3 kcal/mol)

O=C(Oc1cnco1)[C@@H]1CCC[C@@H]2CCNCC[C@H]21: 0.0
O=C(Oc1cnco1)[C@@H]1CCC[C@@H]2CCNCC[C@@H]21: 0.7
O=C(Oc1cnco1)[C@@H]1CCC[C@H]2CCNCC[C@H]21: 1.2
O=C(Oc1cnco1)[C@@H]1CCC[C@H]2CCNCC[C@@H]21: 3.9

C8H15NO3 (±0.5 kcal/mol)

CC(C)CC(=O)C[C@@H](O)C(N)=O: 0.0
CC(=O)CCC(=O)C[C@@H](O)CN: 17.6
C=CCC[C@@H](O)[C@H](O)NC(C)=O: 19.8
NC(=O)C[C@@H](O)[C@@H](O)C1CCC1: 21.6
CN(C)C(=O)/C=C\[C@@H](O)CCO: 31.5
CN(C)[C@@H](O)CC(=O)C[C@@H]1CO1: 59.4